# Geometry (calculated, isolated molecules, Å, at the energy minimum)

## c1cnnc(/N=N/[C@@H]2CC[C@H]3[C@@H]4C[C@@H]4CCN[C@@H]3C2)c1, C15H21N5

41
c1cnnc(/N=N/[C@@H]2CC[C@H]3[C@@H]4C[C@@H]4CCN[C@@H]3C2)c1
H 2.41 -3.61 1.77
C -3.66 0.54 -2.76
H -5.86 0.45 -5.75
C -3.07 0.97 -3.95
H 0.78 -2.80 0.53
N -1.74 0.53 -1.63
N -2.98 0.54 -1.50
C 2.11 -2.59 2.03
H 1.36 2.52 1.08
H -2.04 1.29 -3.96
H -0.96 -1.61 -0.26
C -0.09 1.71 -0.30
H 1.36 0.88 3.37
C -3.86 0.94 -5.07
C -5.18 0.50 -4.91
C -0.27 -0.77 -0.22
N -4.92 0.14 -2.66
N 1.38 -2.07 0.88
C 0.67 1.68 1.01
H 2.26 0.32 0.50
H -0.04 1.80 1.83
H -0.63 2.65 -0.41
C 0.58 -0.86 1.05
H -1.79 0.62 0.46
H 1.48 -2.66 2.94
C 2.05 0.47 2.64
C -1.05 0.53 -0.34
C 3.35 -1.76 2.35
H 4.11 0.91 1.95
H -3.50 1.26 -6.04
N -5.69 0.11 -3.75
H 3.77 1.49 3.64
C 3.50 0.82 2.84
C 3.00 -0.56 3.18
H 4.08 -2.38 2.89
H 2.89 -0.76 4.24
H -0.10 -0.93 1.92
C 1.46 0.38 1.25
H 0.40 -0.85 -1.08
H 0.60 1.63 -1.15
H 3.81 -1.47 1.41

Rotational constants (GHz): 1.136, 0.120, 0.114

## c1cnnc(NC[C@@H]2NCC[C@@H]3SCC[C@@H]23)c1, C12H18N4S

35
c1cnnc(NC[C@@H]2NCC[C@@H]3SCC[C@@H]23)c1
H 1.17 -4.85 0.22
C 1.57 2.26 1.28
N -1.73 -3.30 -0.47
H -1.33 -5.07 0.44
H 2.87 2.88 -0.33
N 1.35 1.69 -1.10
S -0.46 1.36 3.04
H -1.49 -0.75 2.49
C -0.07 1.35 -0.99
H -1.40 -0.04 -1.99
H 0.27 0.01 0.62
H 2.05 -2.79 -0.90
C -1.78 0.58 0.80
H -0.72 2.22 -1.21
H -2.41 1.45 0.60
C -0.37 0.28 -2.04
N -1.27 -2.19 -1.06
H -2.18 -0.28 0.25
C 0.99 -2.96 -0.76
H 2.14 1.35 1.49
C -1.75 0.28 2.31
H -0.46 2.89 1.19
H -0.19 0.69 -3.03
H 1.30 3.67 -0.31
H 1.54 2.02 -2.04
C -0.34 0.89 0.43
C -0.88 -4.21 -0.03
C 0.09 1.97 1.41
C 0.51 -4.09 -0.16
H 1.89 3.03 1.97
H -2.71 0.49 2.79
C 1.81 2.71 -0.16
N 0.48 -0.89 -1.87
C 0.05 -2.02 -1.22
H 1.44 -0.65 -1.68

Rotational constants (GHz): 0.642, 0.318, 0.257

## c1cnnc(NC[C@@H]2NCC[C@@H]3SCC[C@H]23)c1, C12H18N4S

35
c1cnnc(NC[C@@H]2NCC[C@@H]3SCC[C@H]23)c1
C -0.16 -0.37 -1.25
H 0.74 1.86 -0.41
H 3.83 -3.09 0.71
C 2.41 0.49 2.10
H 2.16 2.49 1.34
N -0.93 0.71 -1.84
H 0.70 -0.54 -1.89
H 2.89 -1.09 -0.25
C 1.58 1.58 1.42
N -4.08 0.22 -0.30
C 0.32 -0.02 0.15
H 3.32 0.34 1.52
C 2.79 -2.89 0.95
C -3.05 1.75 -2.34
C 1.62 -0.82 2.17
H -2.60 2.34 -3.14
H 0.26 -1.98 1.00
C 2.16 -1.85 0.02
H 0.83 -0.73 2.91
N 1.22 1.12 0.08
H 2.24 -3.83 0.91
H -5.03 2.53 -2.54
H 1.81 -2.33 -0.89
N -2.79 0.11 -0.61
C 1.02 -1.21 0.81
C -2.28 0.85 -1.59
C -4.37 1.86 -2.02
S 2.68 -2.22 2.65
C -4.85 1.06 -0.97
H 2.70 0.80 3.10
H 0.69 1.80 2.03
H -5.88 1.09 -0.66
H -0.77 -1.28 -1.21
H -0.57 0.21 0.76
H -0.63 1.03 -2.74

Rotational constants (GHz): 1.041, 0.192, 0.187

## c1cnnc(OC[C@@H]2CC[C@@H]3CCN[C@H]3CC2)c1, C14H21N3O

39
c1cnnc(OC[C@@H]2CC[C@@H]3CCN[C@H]3CC2)c1
H 0.02 3.03 0.31
N 0.44 2.87 -2.30
C -3.69 -2.21 3.17
H 2.28 -1.64 0.12
H 1.54 0.35 -4.05
O -0.33 -1.04 2.93
N -1.45 -2.55 1.61
H 2.64 -0.32 -2.08
C 1.89 -0.64 -0.09
H 2.16 2.59 -3.53
H -2.48 -0.81 4.29
C -2.56 -1.50 3.47
H 2.67 0.06 0.22
C 0.86 1.89 -1.30
N -2.57 -3.25 1.33
C -3.64 -3.08 2.07
C 1.68 -0.52 -1.61
H 0.71 3.81 -2.05
H 0.65 2.94 -4.40
H 1.34 -1.48 -2.00
H -4.59 -2.10 3.75
C 0.65 -0.38 0.77
C 0.48 1.10 1.11
H -0.33 0.20 -1.82
C -1.45 -1.73 2.64
C 1.07 2.42 -3.54
C 0.79 -1.19 2.05
H -4.50 -3.66 1.78
H 1.92 2.02 -1.04
C 0.68 0.56 -2.03
C 0.77 0.92 -3.54
H 0.92 -2.25 1.82
H -0.24 -0.75 0.25
H -1.01 1.76 -0.31
H -0.24 1.20 1.93
H 1.43 1.47 1.50
C 0.02 2.00 -0.04
H -0.18 0.73 -4.03
H 1.64 -0.84 2.64

Rotational constants (GHz): 0.865, 0.198, 0.194